# Bonds broken and formed, calculated (gas phase, 298.15 K, bond dissociation enthalpies in kcal/mol, ±0.5 kcal/mol)

COc1conn1 + hydrogen chloride (Cl) → ClCOc1conn1 + hydrogen ([H][H])
Broken: C-H in COc1conn1 99.1, Cl-H in hydrogen chloride (Cl) 103.0
Formed: C-Cl in ClCOc1conn1 83.1, H-H in hydrogen ([H][H]) 104.1
ΔH = 202.1 - 187.2 = 14.9 kcal/mol

COc1ncc(F)nn1 + chlorine (ClCl) → COc1nnc(F)c(Cl)n1 + hydrogen chloride (Cl)
Broken: C-H in COc1ncc(F)nn1 105.9, Cl-Cl in chlorine (ClCl) 57.8
Formed: C-Cl in COc1nnc(F)c(Cl)n1 89.1, H-Cl in hydrogen chloride (Cl) 103.0
ΔH = 163.7 - 192.1 = -28.4 kcal/mol